A distorted molecule, calculated positions (Å) and forces (kcal/mol/Å, ±0.2). Atoms in the order of the SMILES, hydrogens last

## CC(=O)Cc1nccc(Br)n1

Energy above the relaxed shape: 11.3 kcal/mol

atom x y z Fx Fy Fz
C1 0.426 2.870 -1.467 -18.8 74.2 -4.5
C2 0.205 1.790 -0.513 -0.1 -42.0 -2.3
O3 -0.054 1.935 0.644 -4.7 10.6 22.2
C4 0.317 0.349 -1.102 35.2 59.1 -22.2
C5 0.076 -0.633 -0.112 17.8 -74.4 77.1
N6 1.143 -1.108 0.624 -36.1 12.1 -23.6
C7 0.844 -2.020 1.584 26.5 25.5 -13.4
C8 -0.404 -2.447 1.836 -68.4 7.5 -24.3
C9 -1.448 -1.903 0.998 34.3 -27.4 40.8
Br10 -3.231 -2.462 1.260 0.6 -0.4 0.4
N11 -1.205 -1.040 0.088 5.9 30.6 -34.9
H12 1.403 2.833 -1.919 7.2 -6.1 -6.8
H13 0.347 3.902 -0.953 1.9 -40.3 -14.8
H14 -0.349 2.871 -2.265 13.3 -4.9 9.1
H15 1.335 0.282 -1.512 -6.0 -3.6 3.0
H16 -0.368 0.313 -1.907 -17.8 -6.2 -19.2
H17 1.669 -2.356 2.188 5.3 -2.3 -0.2
H18 -0.699 -3.133 2.586 3.8 -12.3 13.7